## Bond dissociation enthalpies, computed (gas phase, 298.15 K, ±0.5 kcal/mol)

### O=C(O)C1CCC(O)C1

| bond | radicals formed | bond dissociation enthalpy (kcal/mol) |
| --- | --- | --- |
| C-O | O=[C]C1CCC(O)C1 + [OH] | 110.5 |
| O-H | [O]C(=O)C1CCC(O)C1 + [H] | 109.8 |
| O-H | [O]C1CCC(C(=O)O)C1 + [H] | 106.6 |
| C-H | O=C(O)C1[CH]C(O)CC1 + [H] | 99.7 |
| C-H | O=C(O)C1C[CH]C(O)C1 + [H] | 97.8 |
| C-H | O=C(O)C1[CH]CC(O)C1 + [H] | 96.9 |
| C-H | O=C(O)C1CC[C](O)C1 + [H] | 96.1 |
| C-O | O=C(O)C1C[CH]CC1 + [OH] | 95.2 |
| C-C | O=[C]O + OC1C[CH]CC1 | 91.5 |
| C-H | O=C(O)[C]1CCC(O)C1 + [H] | 90.5 |

### O=C(O)C1CCC(S)C1

| bond | radicals formed | bond dissociation enthalpy (kcal/mol) |
| --- | --- | --- |
| O-H | [O]C(=O)C1CCC(S)C1 + [H] | 109.6 |
| C-O | O=[C]C1CCC(S)C1 + [OH] | 109.5 |
| C-H | O=C(O)C1[CH]CC(S)C1 + [H] | 96.9 |
| C-H | O=C(O)C1[CH]C(S)CC1 + [H] | 96.7 |
| C-H | O=C(O)C1C[CH]C(S)C1 + [H] | 96.1 |
| C-H | O=C(O)C1CC[C](S)C1 + [H] | 91.5 |
| C-C | O=[C]O + SC1C[CH]CC1 | 89.6 |
| C-H | O=C(O)[C]1CCC(S)C1 + [H] | 88.9 |
| S-H | O=C(O)C1CCC([S])C1 + [H] | 87.6 |
| C-S | O=C(O)C1C[CH]CC1 + [SH] | 72.2 |